Relaxed molecules: calculated positions (bohr); atoms in the order of the SMILES, hydrogens last

OC/C=C/C=C/C=C\C1CCC1:

Bonds of each atom but hydrogen, with their lengths:
O1: C2 2.691, H13 1.814
C2: O1 2.691, C3 2.820, H14 2.066, H15 2.060
C3: C2 2.820, C4 2.536, H16 2.052
C4: C3 2.536, C5 2.733, H17 2.054
C5: C4 2.733, C6 2.546, H18 2.053
C6: C5 2.546, C7 2.735, H19 2.048
C7: C6 2.735, C8 2.543, H20 2.049
C8: C7 2.543, C9 2.804, H21 2.052
C9: C8 2.804, C10 2.933, C12 2.934, H22 2.058
C10: C9 2.933, C11 2.915, H23 2.060, H24 2.054
C11: C10 2.915, C12 2.917, H25 2.054, H26 2.058
C12: C9 2.934, C11 2.917, H27 2.060, H28 2.055

Double bonds: C3=C4, C5=C6, C7=C8

Angles: O1–C2–C3 112°, C2–C3–C4 123°, C3–C4–C5 124°, C4–C5–C6 123°, C5–C6–C7 123°, C6–C7–C8 126°, C7–C8–C9 127°, C8–C9–C10 118°, C8–C9–C12 118°, C10–C9–C12 87°, C9–C10–C11 88°, C10–C11–C12 88°, C9–C12–C11 88°

28
OC/C=C/C=C/C=C\C1CCC1
O 9.610 2.601 -6.248
C 8.703 3.239 -3.796
C 7.366 1.080 -2.570
C 4.944 1.176 -1.825
C 3.614 -0.903 -0.651
C 1.185 -0.771 0.102
C -0.135 -2.865 1.265
C -2.559 -2.873 2.033
C -4.407 -0.771 1.869
C -5.901 -0.036 4.284
C -8.240 0.419 2.605
C -6.998 -1.291 0.595
H 8.199 1.986 -7.207
H 7.458 4.886 -3.873
H 10.382 3.764 -2.725
H 8.444 -0.649 -2.327
H 3.889 2.917 -2.095
H 4.657 -2.651 -0.380
H 0.175 0.988 -0.179
H 0.960 -4.578 1.520
H -3.286 -4.601 2.867
H -3.574 0.921 1.046
H -6.163 -1.688 5.487
H -5.177 1.517 5.417
H -10.078 -0.134 3.337
H -8.330 2.373 1.966
H -7.538 -3.261 0.865
H -7.202 -0.800 -1.390

[SiH3]C/C=C/C1CC1:

Bonds of each atom but hydrogen, with their lengths:
Si1: C2 3.547, H8 2.792, H9 2.792, H10 2.789
C2: Si1 3.547, C3 2.828, H11 2.063, H12 2.065
C3: C2 2.828, C4 2.523, H13 2.050
C4: C3 2.523, C5 2.798, H14 2.055
C5: C4 2.798, C6 2.833, C7 2.852, H15 2.046
C6: C5 2.833, C7 2.844, H16 2.039, H17 2.039
C7: C5 2.852, C6 2.844, H18 2.039, H19 2.040

Double bond: C3=C4

Angles: Si1–C2–C3 111°, C2–C3–C4 124°, C3–C4–C5 126°, C4–C5–C6 122°, C4–C5–C7 120°, C6–C5–C7 60°, C5–C6–C7 60°, C5–C7–C6 60°

19
[SiH3]C/C=C/C1CC1
Si -1.232 -3.052 4.634
C -2.708 -2.776 1.421
C -0.986 -1.448 -0.387
C -1.329 0.913 -1.208
C 0.407 2.321 -2.891
C 3.144 1.629 -3.125
C 2.406 4.013 -1.761
H -2.871 -4.517 6.355
H 1.236 -4.343 4.439
H -0.830 -0.509 5.707
H -4.493 -1.758 1.603
H -3.151 -4.677 0.747
H 0.676 -2.480 -1.000
H -3.012 1.927 -0.606
H -0.464 3.058 -4.589
H 4.013 1.806 -4.961
H 3.844 0.086 -1.991
H 2.778 5.802 -2.665
H 2.572 4.004 0.272